Bonds broken and formed, calculated (isolated molecules, 298.15 K, bond dissociation enthalpies in kJ/mol, machine-learned potential, ±2 kJ/mol)

C=CC(CC)OC(=O)CC(C)C + chloromethane (CCl) → COC(=O)CC(C)C + C=CC(Cl)CC
Broken: O-C in C=CC(CC)OC(=O)CC(C)C 318.5, C-Cl in chloromethane (CCl) 349.7
Formed: O-C in COC(=O)CC(C)C 365.6, C-Cl in C=CC(Cl)CC 298.4
ΔH = 668.2 - 664.0 = 4.2 kJ/mol

CC(Br)[N+](=O)[O-] + ammonia (N) → CC(N)Br + O=[NH+][O-]
Broken: C-N in CC(Br)[N+](=O)[O-] 230.4, N-H in ammonia (N) 448.6
Formed: C-N in CC(N)Br 378.4, N-H in O=[NH+][O-] 294.5
ΔH = 679.0 - 672.9 = 6.1 kJ/mol

2-propynylfuran (CC#Cc1ccco1) + hydrogen chloride (Cl) → CC#Cc1ccc(Cl)o1 + hydrogen ([H][H])
Broken: C-H in 2-propynylfuran (CC#Cc1ccco1) 500.6, Cl-H in hydrogen chloride (Cl) 431.1
Formed: C-Cl in CC#Cc1ccc(Cl)o1 422.2, H-H in hydrogen ([H][H]) 435.4
ΔH = 931.7 - 857.6 = 74.1 kJ/mol

CCCOC(=O)C(O)CO + hydrogen ([H][H]) → ethylene glycol (OCCO) + CCCOC=O
Broken: C-C in CCCOC(=O)C(O)CO 379.3, H-H in hydrogen ([H][H]) 435.4
Formed: C-H in ethylene glycol (OCCO) 394.7, C-H in CCCOC=O 413.5
ΔH = 814.7 - 808.2 = 6.5 kJ/mol

O=C(O)CC1=CCCC1c1ccco1 + hydrogen chloride (Cl) → O=C(O)C(Cl)C1=CCCC1c1ccco1 + hydrogen ([H][H])
Broken: C-H in O=C(O)CC1=CCCC1c1ccco1 345.9, Cl-H in hydrogen chloride (Cl) 431.1
Formed: C-Cl in O=C(O)C(Cl)C1=CCCC1c1ccco1 256.9, H-H in hydrogen ([H][H]) 435.4
ΔH = 777.0 - 692.3 = 84.7 kJ/mol